**Calculated proton affinities (isolated molecules, 298.15 K, from a machine-learned potential, ±0.5 kcal/mol)**

**CC(C)C1(C)CS1**

ion formed: atom; proton affinity (kcal/mol)
- CC(C)C1(C)C[SH+]1: S; 203.7

**CC(C)C1(Cl)CNCN1**

- CC(C)C1(Cl)C[NH2+]CN1: N; 221.5
- CC(C)C1(Cl)CNC[NH2+]1: N; 218.1